Calculated conformers (isolated molecules, atoms numbered as in the SMILES, hydrogens last, from a machine-learned potential, ±0.4 kJ/mol)

C#CC(=C)[C@@]1(CO)CC[C@@H]2CCC[C@@H]3C[C@@H](C(F)F)OC[C@@]231

{"conformer": "1", "shape": "C2-C3-C5-C6 41°; C3-C5-C6-O7 57°; C5-C6-O7-H28 -72°; C15-C16-C17-F18 55°", "relative_energy_kj_per_mol": 0.0}
{"conformer": "2", "shape": "C2-C3-C5-C6 36°; C3-C5-C6-O7 57°; C5-C6-O7-H28 -74°; C15-C16-C17-F18 -59°; C9 on C10 equatorial; C15 on C14 equatorial; C21 on C22 equatorial; C5 on C22 axial; C13 on C14 equatorial; C17 on C16 axial; C5 on C22 axial; C10 on C22 equatorial", "relative_energy_kj_per_mol": 3.7}
{"conformer": "3", "shape": "C2-C3-C5-C6 45°; C3-C5-C6-O7 60°; C5-C6-O7-H28 -71°; C15-C16-C17-F18 53°", "relative_energy_kj_per_mol": 10.3}
{"conformer": "4", "shape": "C2-C3-C5-C6 48°; C3-C5-C6-O7 60°; C5-C6-O7-H28 -70°; C15-C16-C17-F18 -175°", "relative_energy_kj_per_mol": 14.5}
{"conformer": "5", "shape": "C2-C3-C5-C6 37°; C3-C5-C6-O7 53°; C5-C6-O7-H28 62°; C15-C16-C17-F18 54°", "relative_energy_kj_per_mol": 16.8}

C#CC(=C)[C@@]1(CO)CC[C@@H]2CCC[C@@H]3C[C@H](C(F)F)OC[C@@]231

{"conformer": "1", "shape": "C2-C3-C5-C6 49°; C3-C5-C6-O7 -65°; C5-C6-O7-H28 66°; C15-C16-C17-F18 170°", "relative_energy_kj_per_mol": 0.0}
{"conformer": "2", "shape": "C2-C3-C5-C6 177°; C3-C5-C6-O7 -58°; C5-C6-O7-H28 -17°; C15-C16-C17-F18 173°; hydrogen bond O7-H···O20 1.89 Å", "relative_energy_kj_per_mol": 0.1}
{"conformer": "3", "shape": "C2-C3-C5-C6 178°; C3-C5-C6-O7 -56°; C5-C6-O7-H28 -25°; C15-C16-C17-F18 -54°; hydrogen bond O7-H···O20 1.99 Å", "relative_energy_kj_per_mol": 5.7}
{"conformer": "4", "shape": "C2-C3-C5-C6 45°; C3-C5-C6-O7 60°; C5-C6-O7-H28 -75°; C15-C16-C17-F18 65°", "relative_energy_kj_per_mol": 8.2}
{"conformer": "5", "shape": "C2-C3-C5-C6 40°; C3-C5-C6-O7 162°; C5-C6-O7-H28 -174°; C15-C16-C17-F18 169°", "relative_energy_kj_per_mol": 8.9}